Proton affinities (computed, isolated molecules, 298.15 K, machine-learned potential, ±0.6 kcal/mol)

**CC(=O)OCc1cccc(ON=O)c1**

ion formed,atom,proton affinity (kcal/mol)
CC(=[OH+])OCc1cccc(ON=O)c1,O,199.7
CC(=O)[OH+]Cc1cccc(ON=O)c1,O,183.0

**CC(=O)OCc1cccc(OS(=O)(=O)O)c1**

ion formed,atom,proton affinity (kcal/mol)
CC(=[OH+])OCc1cccc(OS(=O)(=O)O)c1,O,202.8
CC(=O)[OH+]Cc1cccc(OS(=O)(=O)O)c1,O,183.8
CC(=O)OCc1cccc([OH+]S(=O)(=O)O)c1,O,183.0

**CC(=O)OCc1cccc(P(=O)(O)O)c1**

ion formed,atom,proton affinity (kcal/mol)
CC(=O)OCc1cccc(P(O)(O)=[OH+])c1,O,214.3
CC(=[OH+])OCc1cccc(P(=O)(O)O)c1,O,201.3
CC(=O)OCc1cccc(P(=O)(O)[OH2+])c1,O,190.0
CC(=O)[OH+]Cc1cccc(P(=O)(O)O)c1,O,183.8